Computed isomers (isolated molecules, 298.15 K)

C9H14BN3O5S (±0.013 eV)

isomer,ΔH relative to the lowest isomer listed (eV)
N[C@H]1c2snnc2OC[C@H]1[C@H](O)/C=C/COB(O)O,0.000
N[C@H]1c2snnc2OC[C@H]1[C@@H](O)/C=C\COB(O)O,0.196
N[C@H]1c2snnc2OC[C@H]1[C@H](O)/C=C\COB(O)O,0.217
N[C@H]1c2snnc2OC[C@H]1[C@@H](O)/C=C/COB(O)O,0.239

C13H14O3 (±0.011 eV)

isomer,ΔH relative to the lowest isomer listed (eV)
CC(=O)C[C@H](O)/C=C/C(=O)c1ccccc1,0.000
CC(=O)C[C@H](O)/C=C\C(=O)c1ccccc1,0.026

C9H17NO4S (±0.011 eV)

isomer,ΔH relative to the lowest isomer listed (eV)
CS(=O)(=O)[C@H]1C[C@@H](CN)CC[C@@H]1C(=O)O,0.000
CS(=O)(=O)[C@H]1C[C@H](CN)CC[C@H]1C(=O)O,0.047
CS(=O)(=O)[C@H]1C[C@H](CN)CC[C@@H]1C(=O)O,0.053
CS(=O)(=O)[C@H]1C[C@@H](CN)CC[C@H]1C(=O)O,0.108

C18H20N4OS (±0.04 eV)

isomer,ΔH relative to the lowest isomer listed (eV)
CC(C)(C)c1ccc(N)cc1NC(=O)Nc1cccc2scnc12,0.000
NC(=O)c1ccc(/C=C/[C@H]2SCC[C@H]3c4cn[nH]c4CC[C@H]23)nc1,1.289
C[C@H](c1ccc2ocnc2n1)[C@H]1C[C@@H](CNc2cccnc2)CS1,1.521
O=C(CSc1nccc2ccncc12)NC#CN1CCCCCC1,3.350
C=Cc1cc(CC(=O)[C@H]2c3scnc3[C@@H](CN)C[C@@H]2C=C)cnn1,3.456
Cc1cc(CO[C@H]2CCCSC2)c(C#Cc2ccnnc2)c(N)n1,3.738

C3H8N2O2S (±0.016 eV)

isomer,ΔH relative to the lowest isomer listed (eV)
O=C(NCO)NCS,0.000
CS(=O)(=O)CC(=N)N,0.742
CN(C)N(S)C(=O)O,1.509
CS(=O)(=O)[N@]1C[C@H]1N,1.860
N[C@H](CS)C[N+](=O)[O-],3.253

C7H13NO3S (±0.01 eV)

isomer,ΔH relative to the lowest isomer listed (eV)
CS(=O)(=O)C1(/C=N/O)CCCC1,0.000
CS(=O)(=O)C1(/C=N\O)CCCC1,0.130